Enthalpies of homolysis, calculated (isolated molecules, 298.15 K, machine-learned potential, ±2 kJ/mol)

Cc1ccnc(C(C)C)c1:

bond  radicals formed             enthalpy of homolysis (kJ/mol)
C-C   C[CH]c1cc(C)ccn1 + [CH3]    323
C-H   C[C](C)c1cc(C)ccn1 + [H]    362
C-H   [CH2]c1ccnc(C(C)C)c1 + [H]  380
C-C   Cc1c[c]ncc1 + C[CH]C        409
C-H   [CH2]C(C)c1cc(C)ccn1 + [H]  427
C-C   [CH3] + CC(C)c1c[c]ccn1     431
C-H   Cc1c[c]nc(C(C)C)c1 + [H]    447
C-H   Cc1[c]c(C(C)C)ncc1 + [H]    472
C-H   Cc1[c]cnc(C(C)C)c1 + [H]    475

NC(CCO)C[N+](=O)[O-]:

bond  radicals formed                  enthalpy of homolysis (kJ/mol)
C-N   [CH2]C(N)CCO + O=[N+][O-]        252
C-C   N[CH]C[N+](=O)[O-] + [CH2]CO     337
C-C   N[CH]CCO + [CH2][N+](=O)[O-]     349
C-N   [NH2] + O=[N+]([O-])C[CH]CCO     357
C-C   [CH2]C(N)C[N+](=O)[O-] + [CH2]O  369
C-H   N[C](CCO)C[N+](=O)[O-] + [H]     370
C-H   NC(C[CH]O)C[N+](=O)[O-] + [H]    379
C-O   [CH2]CC(N)C[N+](=O)[O-] + [OH]   396
C-H   NC([CH][N+](=O)[O-])CCO + [H]    403
C-H   NC([CH]CO)C[N+](=O)[O-] + [H]    417
N-H   [NH]C(CCO)C[N+](=O)[O-] + [H]    421
O-H   NC(CC[O])C[N+](=O)[O-] + [H]     437

FC(F)(F)C1CCCC(C(F)(F)F)C1:

bond  radicals formed                      enthalpy of homolysis (kJ/mol)
C-H   FC(F)(F)C1C[CH]CC(C(F)(F)F)C1 + [H]  416
C-H   FC(F)(F)[C]1CCCC(C(F)(F)F)C1 + [H]   418
C-C   F[C](F)F + FC(F)(F)C1C[CH]CCC1       419
C-H   FC(F)(F)C1[CH]CCC(C(F)(F)F)C1 + [H]  420
C-H   FC(F)(F)C1[CH]C(C(F)(F)F)CCC1 + [H]  423
C-F   [F] + F[C](F)C1CCCC(C(F)(F)F)C1      534

COC(=O)c1c[nH]c2cc(C(=O)O)ccc12:

bond  radicals formed                            enthalpy of homolysis (kJ/mol)
C-O   [CH3] + [O]C(=O)c1c[nH]c2cc(C(=O)O)ccc12   368
N-H   COC(=O)C1=C[N]c2cc(C(=O)O)ccc21 + [H]      401
C-H   [CH2]OC(=O)c1c[nH]c2cc(C(=O)O)ccc12 + [H]  415
C-O   C[O] + O=[C]c1c[nH]c2cc(C(=O)O)ccc12       418
C-C   COC(=O)c1c[nH]c2c[c]ccc12 + O=[C]O         452
O-H   COC(=O)c1c[nH]c2cc(C([O])=O)ccc12 + [H]    457
C-O   COC(=O)c1c[nH]c2cc([C]=O)ccc12 + [OH]      458
C-H   COC(=O)c1c[nH]c2cc(C(=O)O)[c]cc12 + [H]    477
C-H   COC(=O)c1c[nH]c2cc(C(=O)O)c[c]c12 + [H]    480
C-H   COC(=O)c1c[nH]c2[c]c(C(=O)O)ccc12 + [H]    481
C-C   CO[C]=O + O=C(O)c1ccc2[c]c[nH]c2c1         490
C-H   COC(=O)c1[c][nH]c2cc(C(=O)O)ccc12 + [H]    503

C=CC(C)CC(C=C)c1ccc(C#N)cc1:

bond  radicals formed                        enthalpy of homolysis (kJ/mol)
C-C   [CH2]C(C)C=C + C=C[CH]c1ccc(C#N)cc1    285
C-C   C=C[CH]C + [CH2]C(C=C)c1ccc(C#N)cc1    315
C-C   C=C[CH]CC(C=C)c1ccc(C#N)cc1 + [CH3]    318
C-H   C=C[C](CC(C)C=C)c1ccc(C#N)cc1 + [H]    344
C-H   C=C[C](C)CC(C=C)c1ccc(C#N)cc1 + [H]    347
C-C   C=CC(C)C[CH]c1ccc(C#N)cc1 + [CH]=C     365
C-C   C=C[CH]CC(C)C=C + N#Cc1cc[c]cc1        373
C-H   C=CC(C)[CH]C(C=C)c1ccc(C#N)cc1 + [H]   417
C-C   [CH]=C + C=CC(C[CH]C)c1ccc(C#N)cc1     418
C-H   [CH2]C(C=C)CC(C=C)c1ccc(C#N)cc1 + [H]  427
C-H   C=[C]C(CC(C)C=C)c1ccc(C#N)cc1 + [H]    450
C-H   C=[C]C(C)CC(C=C)c1ccc(C#N)cc1 + [H]    451
C-H   [CH]=CC(C)CC(C=C)c1ccc(C#N)cc1 + [H]   465
C-H   [CH]=CC(CC(C)C=C)c1ccc(C#N)cc1 + [H]   466
C-H   C=CC(C)CC(C=C)c1[c]cc(C#N)cc1 + [H]    471
C-H   C=CC(C)CC(C=C)c1c[c]c(C#N)cc1 + [H]    478
C-C   C=CC(C)CC(C=C)c1cc[c]cc1 + [C]#N       563

O=Cc1ccc(O)s1:

bond  radicals formed        enthalpy of homolysis (kJ/mol)
O-H   [O]c1ccc(C=O)s1 + [H]  306
C-H   O=[C]c1ccc(O)s1 + [H]  377
C-C   [CH]=O + Oc1cc[c]s1    445
C-O   O=Cc1cc[c]s1 + [OH]    468
C-H   O=Cc1[c]cc(O)s1 + [H]  484
C-H   O=Cc1c[c]c(O)s1 + [H]  488